# Vibrations of CO[C@@H]1Cc2n[nH]nc2N[C@H]1[Si](C)(C)CP(C)C, C11H23N4OPSi (computed, gas phase, harmonic)

Frequencies (harmonic, cm-1): 21, 33, 51, 65, 76, 92, 108, 118, 145, 157, 168, 173, 178, 182, 202, 208, 215, 228, 236, 264, 266, 293, 311, 321, 343, 351, 404, 414, 468, 504, 547, 600, 659, 669, 679, 691, 695, 703, 719, 729, 734, 771, 785, 790, 801, 819, 832, 840, 858, 884, 919, 943, 966, 986, 1012, 1039, 1064, 1088, 1117, 1135, 1157, 1161, 1175, 1184, 1209, 1233, 1264, 1268, 1282, 1288, 1292, 1305, 1316, 1330, 1367, 1384, 1395, 1409, 1455, 1462, 1463, 1466, 1468, 1469, 1474, 1477, 1477, 1481, 1484, 1493, 1503, 1519, 1584, 1601, 2940, 2980, 2994, 3002, 3022, 3025, 3028, 3032, 3040, 3055, 3069, 3096, 3107, 3110, 3110, 3112, 3120, 3126, 3128, 3137, 3139, 3514, 3700
Zero-point energy: 9.308 eV
Entropy at 298.15 K (vibrations below 60 cm^-1 counted as 60): 642.3 J/(mol K)
Rotational constants (GHz): 0.429, 0.259, 0.181